# Vibrations of O=[N+]([O-])/C(=C\Cl)C1CC1, C5H6ClNO2 (computed, gas phase, harmonic)

Frequencies (harmonic, cm-1): 30, 62, 123, 153, 173, 290, 311, 392, 462, 569, 661, 753, 796, 833, 845, 856, 869, 936, 961, 1060, 1072, 1093, 1133, 1175, 1204, 1230, 1284, 1403, 1412, 1475, 1515, 1596, 1701, 3154, 3159, 3181, 3228, 3243, 3255
Zero-point energy: 68.1 kcal/mol
Entropy at 298.15 K (vibrations below 60 cm^-1 counted as 60): 396.6 J/(mol K)
Rotational constants (GHz): 1.939, 1.069, 0.791